# Isomers of C6H12F3NO3, computed (gas phase, 298.15 K, ±2 kJ/mol)

isomer	ΔH relative to the lowest isomer listed (kJ/mol)
CO[C@@](O)(COC(F)(F)F)N(C)C	20
COC(CCN)(OC)OC(F)(F)F	16
CN(C)[C@@H](O)[C@@H](O)COC(F)(F)F	0